# Geometry (calculated, gas phase, Å, at the energy minimum)

14
C2H7O4P
H 0.98 -1.28 -0.17
H -0.23 0.53 1.97
O -0.90 -0.41 0.09
O 0.55 2.28 -0.04
O 0.69 0.80 2.00
H 1.19 2.98 -0.21
C 0.44 -0.35 -0.37
P 1.26 0.98 0.53
H -1.69 -1.21 -1.65
C -1.64 -1.41 -0.58
O 2.71 1.01 0.45
H -2.64 -1.39 -0.16
H -1.19 -2.40 -0.42
H 0.48 -0.14 -1.44
SMILES: COCP(=O)(O)O

23
C8H11O3P
O -1.72 1.40 -3.73
O -1.15 -0.82 -2.80
C 0.88 0.85 0.19
H 2.07 -2.38 2.73
H -1.40 1.44 -4.63
H -0.96 2.39 -1.17
H 2.59 0.39 1.39
C 1.60 -1.47 3.11
P -0.67 0.70 -2.77
H 2.39 -0.86 3.54
C -1.14 -0.31 0.75
H -0.41 -1.41 -2.64
H 1.42 1.55 -0.43
C -0.47 0.61 -0.05
C 0.88 -0.74 2.02
H -2.26 1.20 -1.09
C 1.54 0.19 1.22
O 0.74 0.88 -3.12
C -0.47 -0.98 1.77
H -1.01 -1.68 2.39
C -1.18 1.32 -1.17
H -2.19 -0.51 0.57
H 0.92 -1.76 3.91
SMILES: Cc1ccc(CP(=O)(O)O)cc1